Bonds broken and formed, computed (isolated molecules, 298.15 K, bond dissociation enthalpies in kJ/mol, machine-learned potential, ±2 kJ/mol):

CC(CC#N)CC(N)=O + F → CF + N#CCCCC(N)=O
Broken: C-C in CC(CC#N)CC(N)=O 381.5, F-H in F 570.3
Formed: C-F in CF 461.5, C-H in N#CCCCC(N)=O 423.7
ΔH = 951.8 - 885.2 = 66.6 kJ/mol

CC(CC#N)CC1CC1 + F → CC(CF)CC1CC1 + C#N
Broken: C-C in CC(CC#N)CC1CC1 512.6, F-H in F 570.3
Formed: C-F in CC(CF)CC1CC1 474.2, C-H in C#N 528.3
ΔH = 1082.9 - 1002.5 = 80.4 kJ/mol

CC(CC#N)CCN + F → CC(CF)CC#N + CN
Broken: C-C in CC(CC#N)CCN 346.9, F-H in F 570.3
Formed: C-F in CC(CF)CC#N 474.8, C-H in CN 387.8
ΔH = 917.2 - 862.6 = 54.6 kJ/mol

CC(CC#N)CCO + F → OCF + CC(C)CC#N
Broken: C-C in CC(CC#N)CCO 366.0, F-H in F 570.3
Formed: C-F in OCF 487.8, C-H in CC(C)CC#N 427.5
ΔH = 936.3 - 915.3 = 21.0 kJ/mol

CC(CC(=O)O)C[N+](=O)[O-] + BrBr → CC(Br)C[N+](=O)[O-] + O=C(O)CBr
Broken: C-C in CC(CC(=O)O)C[N+](=O)[O-] 356.3, Br-Br in BrBr 192.5
Formed: C-Br in CC(Br)C[N+](=O)[O-] 288.4, C-Br in O=C(O)CBr 259.6
ΔH = 548.8 - 548.0 = 0.8 kJ/mol